Bond dissociation enthalpy by substituent (computed, isolated molecules, 298.15 K, ±2 kJ/mol):

{"substituent": "methylsulfonyl", "molecule": "CS(=O)(=O)c1ncccn1", "product": "CS(=O)(=O)c1n[c]ccn1 + [H]", "bond_dissociation_enthalpy_kj_per_mol": 451}
{"substituent": "formyl", "molecule": "O=Cc1ncccn1", "product": "O=Cc1n[c]ccn1 + [H]", "bond_dissociation_enthalpy_kj_per_mol": 447}
{"substituent": "methyl", "molecule": "Cc1ncccn1", "product": "Cc1n[c]ccn1 + [H]", "bond_dissociation_enthalpy_kj_per_mol": 444}
{"substituent": "vinyl", "molecule": "C=Cc1ncccn1", "product": "C=Cc1n[c]ccn1 + [H]", "bond_dissociation_enthalpy_kj_per_mol": 444}
{"substituent": "ethynyl", "molecule": "C#Cc1ncccn1", "product": "C#Cc1n[c]ccn1 + [H]", "bond_dissociation_enthalpy_kj_per_mol": 447}
{"substituent": "methylthio", "molecule": "CSc1ncccn1", "product": "CSc1n[c]ccn1 + [H]", "bond_dissociation_enthalpy_kj_per_mol": 445}
{"substituent": "nitro", "molecule": "O=[N+]([O-])c1ncccn1", "product": "O=[N+]([O-])c1n[c]ccn1 + [H]", "bond_dissociation_enthalpy_kj_per_mol": 453}
{"substituent": "cyano", "molecule": "N#Cc1ncccn1", "product": "N#Cc1n[c]ccn1 + [H]", "bond_dissociation_enthalpy_kj_per_mol": 452}
{"substituent": "mercapto", "molecule": "Sc1ncccn1", "product": "Sc1n[c]ccn1 + [H]", "bond_dissociation_enthalpy_kj_per_mol": 447}
{"substituent": "trifluoromethyl", "molecule": "FC(F)(F)c1ncccn1", "product": "FC(F)(F)c1n[c]ccn1 + [H]", "bond_dissociation_enthalpy_kj_per_mol": 451}
{"substituent": "acetamido", "molecule": "CC(=O)Nc1ncccn1", "product": "CC(=O)Nc1n[c]ccn1 + [H]", "bond_dissociation_enthalpy_kj_per_mol": 447}
{"substituent": "fluoro", "molecule": "Fc1ncccn1", "product": "Fc1n[c]ccn1 + [H]", "bond_dissociation_enthalpy_kj_per_mol": 452}